Bond lengths and angles, computed (gas phase, atoms numbered as in the SMILES, hydrogens last):

N#CC/C=C/C=C\C=C\c1ccncc1:

bond	length (Å)
N1#C2	1.156
C2-C3	1.462
C3-C4	1.504
C4=C5	1.339
C5-C6	1.448
C6=C7	1.351
C7-C8	1.444
C8=C9	1.347
C9-C10	1.461
C10:C11	1.395
C11:C12	1.389
C12:N13	1.334
N13:C14	1.338
C14:C15	1.386
C15:C10	1.398
C3-H16	1.092
C3-H17	1.092
C4-H18	1.084
C5-H19	1.083
C6-H20	1.084
C7-H21	1.084
C8-H22	1.082
C9-H23	1.085
C11-H24	1.082
C12-H25	1.082
C14-H26	1.082
C15-H27	1.080

angle	value (degrees)
N1-C2-C3	178.4
C2-C3-C4	113.0
C3-C4-C5	124.9
C4-C5-C6	122.8
C5-C6-C7	125.6
C6-C7-C8	126.0
C7-C8-C9	122.3
C8-C9-C10	126.0
C9-C10-C11	119.5
C9-C10-C15	123.9
C11-C10-C15	116.6
C10-C11-C12	119.7
C11-C12-N13	123.8
C12-N13-C14	116.4

N#Cc1ccc(/C=C/C=C/C=C\B(O)O)cc1:

bond	length (Å)
N1#C2	1.158
C2-C3	1.433
C3:C4	1.395
C4:C5	1.386
C5:C6	1.400
C6-C7	1.460
C7=C8	1.348
C8-C9	1.441
C9=C10	1.351
C10-C11	1.445
C11=C12	1.352
C12-B13	1.557
B13-O14	1.370
B13-O15	1.364
C6:C16	1.402
C16:C17	1.383
C17:C3	1.399
C4-H18	1.080
C5-H19	1.082
C7-H20	1.085
C8-H21	1.084
C9-H22	1.086
C10-H23	1.082
C11-H24	1.087
C12-H25	1.087
O14-H26	0.957
O15-H27	0.960
C16-H28	1.080
C17-H29	1.080

angle	value (degrees)
N1-C2-C3	180.0
C2-C3-C4	120.1
C2-C3-C17	120.0
C4-C3-C17	119.9
C3-C4-C5	119.6
C4-C5-C6	121.4
C5-C6-C7	118.7
C5-C6-C16	118.2
C7-C6-C16	123.1
C6-C7-C8	126.5
C7-C8-C9	123.0
C8-C9-C10	123.5
C9-C10-C11	121.8
C10-C11-C12	126.4

N#Cc1ccc(/C=C/C=C\C=C\B(O)O)cc1:

bond	length (Å)
N1#C2	1.158
C2-C3	1.433
C3:C4	1.399
C4:C5	1.383
C5:C6	1.402
C6-C7	1.460
C7=C8	1.347
C8-C9	1.444
C9=C10	1.353
C10-C11	1.447
C11=C12	1.348
C12-B13	1.554
B13-O14	1.363
B13-O15	1.369
C6:C16	1.400
C16:C17	1.386
C17:C3	1.395
C4-H18	1.080
C5-H19	1.080
C7-H20	1.085
C8-H21	1.082
C9-H22	1.084
C10-H23	1.084
C11-H24	1.084
C12-H25	1.088
O14-H26	0.959
O15-H27	0.957
C16-H28	1.082
C17-H29	1.080

angle	value (degrees)
N1-C2-C3	180.0
C2-C3-C4	120.0
C2-C3-C17	120.1
C4-C3-C17	119.9
C3-C4-C5	120.0
C4-C5-C6	120.9
C5-C6-C7	122.9
C5-C6-C16	118.3
C7-C6-C16	118.8
C6-C7-C8	126.2
C7-C8-C9	122.2
C8-C9-C10	126.0
C9-C10-C11	125.8
C10-C11-C12	123.8